Computed bond lengths and angles (gas phase, atoms numbered as in the SMILES, hydrogens last)

CC(=O)CC(=N)CC(F)F:

bond: length (Å)
C1-C2: 1.504
C2=O3: 1.212
C2-C4: 1.517
C4-C5: 1.503
C5=N6: 1.272
C5-C7: 1.516
C7-C8: 1.508
C8-F9: 1.365
C8-F10: 1.359

angle: value (degrees)
C1-C2-O3: 122.2
C1-C2-C4: 116.2
O3-C2-C4: 121.6
C2-C4-C5: 113.0
C4-C5-N6: 117.9
C4-C5-C7: 117.4
N6-C5-C7: 124.8
C5-C7-C8: 113.1
C7-C8-F9: 110.1
C7-C8-F10: 109.0
F9-C8-F10: 106.6

CC(=O)NCC(=O)CCc1ccccc1:

bond: length (Å)
C1-C2: 1.507
C2=O3: 1.220
C2-N4: 1.361
N4-C5: 1.442
C5-C6: 1.520
C6=O7: 1.212
C6-C8: 1.516
C8-C9: 1.536
C9-C10: 1.504
C10:C11: 1.396
C11:C12: 1.392
C12:C13: 1.392
C13:C14: 1.392
C14:C15: 1.390
C15:C10: 1.395

angle: value (degrees)
C1-C2-O3: 122.0
C1-C2-N4: 115.7
O3-C2-N4: 122.3
C2-N4-C5: 121.5
N4-C5-C6: 113.9
C5-C6-O7: 120.3
C5-C6-C8: 118.7
O7-C6-C8: 121.0
C6-C8-C9: 110.4
C8-C9-C10: 111.1
C9-C10-C11: 120.7
C9-C10-C15: 120.6
C11-C10-C15: 118.6
C10-C11-C12: 120.7